# Electron affinities of radicals (computed, isolated molecules, 298.15 K, machine-learned potential, ±1.8 kJ/mol)

| radical | anion | electron affinity (kJ/mol) |
| --- | --- | --- |
| C[CH]C(=O)NCN | C[CH-]C(=O)NCN | 140.3 |
| CCC(=O)[N]CN | CCC(=O)[N-]CN | 269.4 |
| CCC(=O)NC[NH] | CCC(=O)NC[NH-] | 137.9 |
| [CH2]C(=O)CP | [CH2-]C(=O)CP | 194.6 |
| CC(=O)[CH]P | CC(=O)[CH-]P | 202.3 |
| CN(C)c1csc([S])n1 | CN(C)c1csc([S-])n1 | 241.6 |
| Cc1ccc(COP([O])(=O)O)cc1 | Cc1ccc(COP(=O)([O-])O)cc1 | 424.7 |